A relaxed molecule, computed positions (Å). Atoms in the order of the SMILES, hydrogens last

atom x y z
C1 -1.117 -1.289 2.661
C2 -0.268 -0.805 1.531
O3 0.798 -0.253 1.625
O4 -0.854 -1.052 0.336
C5 -0.126 -0.535 -0.760
C6 -0.117 0.983 -0.751
O7 -0.901 1.637 -0.119
C8 0.979 1.655 -1.573
C9 1.289 0.938 -2.807
N10 1.504 0.339 -3.772
H11 -0.535 -1.287 3.576
H12 -1.502 -2.282 2.448
H13 -1.966 -0.615 2.765
H14 -0.629 -0.883 -1.660
H15 0.898 -0.909 -0.763
H16 1.872 1.683 -0.946
H17 0.677 2.676 -1.789

Bonds of each atom but hydrogen, with their lengths:
C1: C2 1.494, H11 1.084, H12 1.086, H13 1.089
C2: C1 1.494, O3 1.204, O4 1.354
O3: C2 1.204
O4: C2 1.354, C5 1.414
C5: O4 1.414, C6 1.518, H14 1.088, H15 1.090
C6: C5 1.518, O7 1.201, C8 1.526
O7: C6 1.201
C8: C6 1.526, C9 1.460, H16 1.091, H17 1.086
C9: C8 1.460, N10 1.156
N10: C9 1.156

Double bonds: C2=O3, C6=O7
Triple bond: C9#N10

SMILES: CC(=O)OCC(=O)CC#N